Calculated electron affinities of radicals (gas phase, 298.15 K, machine-learned potential, ±2 kJ/mol):

radical,anion,electron affinity (kJ/mol)
O=C([CH]CF)Oc1ccccc1,O=C([CH-]CF)Oc1ccccc1,243